# Computed isomers (gas phase, 298.15 K, machine-learned potential, ±0.5 kcal/mol)

## C9H17N

isomer,ΔH relative to the lowest isomer listed (kcal/mol)
C[C@H]1CCCC[C@H]2C[C@H]2N1,0.0
CC(C)(C)[C@H]1C[C@@H]1/C=C\N,3.6
C#CC[C@H](CN)C(C)(C)C,17.8

## C13H18N4O5

isomer,ΔH relative to the lowest isomer listed (kcal/mol)
COC(=O)c1[nH]nc(O[C@H]2[C@H]3[C@H](/C=N/O)CCC[C@]32O)c1N,0.0
COC(=O)c1[nH]nc(O[C@H]2[C@H]3[C@@H](/C=N\O)CCC[C@]32O)c1N,0.1
COC(=O)c1[nH]nc(O[C@H]2[C@H]3[C@H](/C=N\O)CCC[C@]32O)c1N,1.7

## C8H13NO2S

isomer,ΔH relative to the lowest isomer listed (kcal/mol)
CS[C@H]1CCN(C(C)=O)C(=O)C1,0.0
CSN1CC[C@H](C(C)=O)CC1=O,15.6
CC(C)c1ccc(S(C)(=O)=O)[nH]1,22.7
C#CC1(S(N)(=O)=O)CCCCC1,49.2
C[S@](=O)[C@H]1NC(=O)[C@@H]1C1CCC1,57.0
C[S@](=O)c1cc(C(C)(C)C)no1,65.0